**Computed reaction thermochemistry (isolated molecules, 298.15 K, from a machine-learned potential, ±3 kJ/mol)**

reaction	ΔH (kJ/mol)	Gibbs energy of reaction (kJ/mol)
CC(=O)CC(=O)CCC(=O)CN + C#N ⇌ CC(=O)CC(O)(C#N)CCC(=O)CN	-49.8	1.1
CC(=O)CCC(=O)C(=O)O + NO ⇌ CC(=O)CCC(=NO)C(=O)O + O	-50.2	-45.4